Electron affinities of radicals, calculated (isolated molecules, 298.15 K, from a machine-learned potential, ±0.6 kcal/mol)

{"radical": "[O]C(=O)c1ccnc(Cc2ccccc2)n1", "anion": "O=C([O-])c1ccnc(Cc2ccccc2)n1", "electron_affinity_kcal_per_mol": 90.7}
{"radical": "[CH2]C(=O)n1nccc1Cl", "anion": "[CH2-]C(=O)n1nccc1Cl", "electron_affinity_kcal_per_mol": 54.8}